Conformers, computed (gas phase, atoms numbered as in the SMILES, hydrogens last, ±0.4 kJ/mol)

**CN(/C=C/Br)C[SiH3]**

| conformer | shape | ΔE (kJ/mol) |
| --- | --- | --- |
| 1 | C1-N2-C3-C4 -6°; C1-N2-C6-Si7 -66° | 0.00 |
| 2 | C1-N2-C3-C4 -146°; C1-N2-C6-Si7 -136° | 0.28 |

**O=C(O)NO**

| conformer | shape | ΔE (kJ/mol) |
| --- | --- | --- |
| 1 | O1-C2-O3-H6 1°; O1-C2-N4-O5 15°; C2-N4-O5-H8 -8°; hydrogen bond O5-H···O1 2.01 Å | 0.00 |
| 2 | O1-C2-O3-H6 -1°; O1-C2-N4-O5 156°; C2-N4-O5-H8 109° | 2.37 |
| 3 | O1-C2-O3-H6 173°; O1-C2-N4-O5 -162°; C2-N4-O5-H8 -125°; hydrogen bond O3-H···O5 1.95 Å | 3.78 |
| 4 | O1-C2-O3-H6 -177°; O1-C2-N4-O5 -161°; C2-N4-O5-H8 76°; hydrogen bond O3-H···O5 2.05 Å | 17.15 |
| 5 | O1-C2-O3-H6 164°; O1-C2-N4-O5 6°; C2-N4-O5-H8 3°; hydrogen bond O5-H···O1 1.98 Å | 19.83 |

**C[C@H]1C[N@]1S(C)(=O)=O**

| conformer | shape | ΔE (kJ/mol) |
| --- | --- | --- |
| 1 | C3-N4-S5-C6 101° | 0.00 |
| 2 | C3-N4-S5-C6 -166° | 1.22 |
| 3 | C3-N4-S5-C6 146° | 5.85 |

**C[C@H]1C[N@@]1S(C)(=O)=O**

| conformer | shape | ΔE (kJ/mol) |
| --- | --- | --- |
| 1 | C3-N4-S5-C6 -110° | 0.00 |
| 2 | C3-N4-S5-C6 162° | 8.86 |